Calculated conformers of FC(F)[C@H]1NC[C@@H]1Br (isolated molecules, atoms numbered as in the SMILES, hydrogens last, ±0.4 kJ/mol):

conformer: shape | ΔE (kJ/mol)
1: F1-C2-C4-N5 73° | 0.0
2: F1-C2-C4-N5 -54° | 3.8
3: F1-C2-C4-N5 67° | 6.0
4: F1-C2-C4-N5 64° | 6.1